## Isomers (computed, gas phase, 298.15 K, from a machine-learned potential, ±0.3 kcal/mol)

### C9H18N2O

isomer	ΔH relative to the lowest isomer listed (kcal/mol)
C[C@H]1CO[C@@H]2CCN(C)CN[C@H]12	0.0
C[C@H]1CO[C@H]2CCN(C)CN[C@@H]12	1.7
C[C@H]1CO[C@H]2CCN(C)CN[C@H]12	2.8
C[C@H]1CO[C@@H]2CCN(C)CN[C@@H]12	4.3

### C5H10O3

isomer	ΔH relative to the lowest isomer listed (kcal/mol)
C[C@H](CO)CC(=O)O	0.0
O=C(O)CCCCO	0.7
CC(=O)CC(C)(O)O	3.2
CCC(O)(O)CC=O	12.1
CCOC(=O)COC	22.7
CO[C@H]1CO[C@@H](O)C1	30.4
COCC(=O)[C@H](C)O	30.5
COCC/C(O)=C/O	38.0
O=CCOCCCO	38.6
CO[C@](C)(O)[C@@H]1CO1	46.1
CCCCC(=O)OO	58.6
COCOC[C@H]1CO1	64.4

### C8H14O5S

isomer	ΔH relative to the lowest isomer listed (kcal/mol)
COC(=O)CC(=O)O[C@H](C)C[S@@](C)=O	0.0
COC(=O)CC(=O)O[C@H](C)C[S@](C)=O	0.9

### C17H20N2O

isomer	ΔH relative to the lowest isomer listed (kcal/mol)
C#Cc1ncccc1/C=C/[C@H]1CC[C@@H]2CNCC[C@H]2O1	0.0
C#Cc1ncccc1/C=C/[C@H]1CC[C@H]2CNCC[C@H]2O1	1.1
C#Cc1ncccc1/C=C/[C@H]1CC[C@H]2CNCC[C@@H]2O1	1.3
C#Cc1ncccc1/C=C/[C@H]1CC[C@@H]2CNCC[C@@H]2O1	3.5